Calculated geometry of CC#C[P@@H]CC(F)(F)F, C5H6F3P (isolated molecules, Å, at the energy minimum)

Rotational constants (GHz): 2.110, 0.794, 0.652

15
CC#C[P@@H]CC(F)(F)F C5H6F3P
C -3.131 0.334 0.679
C -1.865 -0.333 0.407
C -0.794 -0.861 0.196
P 0.660 -1.754 -0.228
C 1.691 -0.438 -1.026
C 2.082 0.763 -0.208
F 2.887 1.571 -0.918
F 2.759 0.419 0.896
F 1.038 1.496 0.177
H -3.538 -0.002 1.631
H -3.859 0.113 -0.100
H -2.992 1.412 0.727
H 1.284 -1.721 1.035
H 2.615 -0.913 -1.356
H 1.165 -0.086 -1.912